**Calculated geometry (gas phase, Å, at the energy minimum)**

21
C7H2ClF3N6O2
Cl 1.6127 -2.5537 3.6977
N 1.3441 1.0382 -4.2585
F -2.4744 2.3636 2.4983
F -3.3916 2.4003 0.5598
C -0.9278 0.2081 1.5157
C 0.1557 -0.3232 0.7908
C 0.9706 -1.2016 1.4602
C 0.6360 -1.4698 2.7909
H 2.4457 -0.3112 -5.3884
N -1.1859 -0.0889 2.7653
N 0.3683 0.1198 -0.5397
O -1.7398 1.0602 0.8367
N 1.0671 -0.6853 -1.1984
C 1.3262 -0.2394 -2.5010
F -3.7000 0.7165 1.8522
H 1.8293 -1.6487 0.9837
O 0.8965 0.9437 -2.9409
N 1.9996 -0.9297 -3.3662
C 1.9793 -0.0864 -4.4456
N -0.3881 -0.9367 3.4251
C -2.8237 1.6242 1.4622
SMILES: FC(F)(F)Oc1nnc(Cl)cc1/N=N/c1ncno1

17
C5ClF6N3O2
O -2.1137 0.5866 -1.6776
N -1.0134 1.5652 0.0035
F 1.9151 -1.7951 2.3737
F -2.6912 -1.5553 -1.9510
Cl 0.1647 2.8366 1.9437
F 3.3961 -0.3917 3.0370
N -0.3768 -0.6073 -0.7357
C 0.7621 0.3714 0.9779
C -0.0661 1.5169 0.8920
F 3.2737 -0.9111 0.9590
C 2.5725 -0.6962 2.0556
F -1.3200 -0.6652 -3.3503
O 1.7327 0.3854 1.9252
C -2.3547 -0.4350 -2.5632
C -1.1109 0.4767 -0.7719
N 0.5993 -0.6477 0.1846
F -3.3693 -0.0342 -3.3024
SMILES: FC(F)(F)Oc1nnc(OC(F)(F)F)c(Cl)n1